Bonds broken and formed (computed, isolated molecules, 298.15 K, bond dissociation enthalpies in kJ/mol, from a machine-learned potential, ±2 kJ/mol)

Cc1ccc(N2C=CNC=C2)cc1 + hydrogen fluoride (F) → Fc1ccc(N2C=CNC=C2)cc1 + methane (C); broken C-C in Cc1ccc(N2C=CNC=C2)cc1 434.3, F-H in hydrogen fluoride (F) 570.3; formed C-F in Fc1ccc(N2C=CNC=C2)cc1 529.5, C-H in methane (C) 438.0; ΔH 1004.6 - 967.5 = 37.1 kJ/mol